Electron affinities of radicals, computed (gas phase, 298.15 K, machine-learned potential, ±3 kJ/mol)

radical: anion, electron affinity (kJ/mol)
- NS(=O)(=O)[C]1CCCCC1C(=O)C#CC(O)C1CCCCC1: NS(=O)(=O)[C-]1CCCCC1C(=O)C#CC(O)C1CCCCC1, 224
- [CH2]C(=O)c1nc(Cl)co1: [CH2-]C(=O)c1nc(Cl)co1, 233
- NS(=O)(=O)C1CCCC[C]1C(=O)C#CC(O)C1CCCCC1: NS(=O)(=O)C1CCCC[C-]1C(=O)C#CC(O)C1CCCCC1, 293
- [NH]S(=O)(=O)C1CCCCC1C(=O)C#CC(O)C1CCCCC1: [NH-]S(=O)(=O)C1CCCCC1C(=O)C#CC(O)C1CCCCC1, 347
- [O]C(=O)N[N+](=O)[O-]: O=C([O-])N[N+](=O)[O-], 437